Calculated vibrations (gas phase, harmonic)

CO[C@H]1NC(=O)[C@H]1c1ccncc1, C9H10N2O2:

Harmonic vibrations (cm^-1): 39, 53, 72, 118, 147, 170, 243, 275, 305, 385, 395, 440, 475, 501, 525, 646, 676, 703, 753, 781, 797, 861, 882, 928, 978, 996, 1003, 1011, 1034, 1055, 1095, 1109, 1151, 1162, 1187, 1189, 1212, 1243, 1245, 1266, 1313, 1339, 1382, 1395, 1406, 1448, 1484, 1502, 1516, 1534, 1609, 1648, 1869, 3011, 3022, 3078, 3095, 3158, 3171, 3176, 3190, 3206, 3625
Zero-point energy: 114.8 kcal/mol
Entropy at 298.15 K (vibrations below 60 cm^-1 counted as 60): 446.0 J/(mol K)
Rotational constants (GHz): 1.253, 0.647, 0.520

COC[C@H]1C(=O)N[C@@H]1C#N, C6H8N2O2:

Harmonic vibrations (cm^-1): 57, 79, 102, 115, 156, 210, 239, 265, 331, 389, 458, 498, 553, 578, 741, 755, 824, 901, 975, 1033, 1057, 1072, 1103, 1166, 1175, 1186, 1205, 1233, 1249, 1296, 1338, 1385, 1390, 1418, 1483, 1502, 1510, 1524, 1877, 2293, 2992, 3006, 3033, 3068, 3103, 3118, 3151, 3622
Zero-point energy: 88.4 kcal/mol
Entropy at 298.15 K (vibrations below 60 cm^-1 counted as 60): 418.5 J/(mol K)
Rotational constants (GHz): 1.939, 0.945, 0.724

COC[C@H]1C(=O)N[C@@H]1C(F)(F)F, C6H8F3NO2:

Harmonic vibrations (cm^-1): 51, 55, 80, 100, 110, 164, 208, 240, 255, 311, 351, 385, 412, 509, 534, 554, 593, 685, 757, 768, 829, 890, 952, 1025, 1049, 1072, 1108, 1161, 1176, 1181, 1189, 1205, 1213, 1237, 1267, 1301, 1323, 1350, 1390, 1418, 1441, 1482, 1501, 1510, 1524, 1875, 2991, 3004, 3033, 3065, 3109, 3118, 3149, 3626
Zero-point energy: 92.8 kcal/mol
Entropy at 298.15 K (vibrations below 60 cm^-1 counted as 60): 455.2 J/(mol K)
Rotational constants (GHz): 1.409, 0.619, 0.508

COC[C@H]1C(=O)N[C@@H]1F, C5H8FNO2:

Harmonic vibrations (cm^-1): 65, 96, 104, 129, 212, 244, 307, 337, 433, 466, 554, 572, 753, 766, 842, 914, 1009, 1044, 1065, 1090, 1114, 1169, 1176, 1183, 1204, 1238, 1284, 1312, 1352, 1390, 1407, 1422, 1482, 1501, 1510, 1525, 1877, 2990, 3003, 3030, 3064, 3118, 3137, 3148, 3629
Zero-point energy: 84.7 kcal/mol
Entropy at 298.15 K (vibrations below 60 cm^-1 counted as 60): 395.6 J/(mol K)
Rotational constants (GHz): 2.287, 1.218, 0.934

COC[C@H]1C(=O)N[C@H]1OC(C)=O, C7H11NO4:

Harmonic vibrations (cm^-1): 39, 45, 60, 76, 98, 122, 132, 155, 224, 268, 284, 353, 394, 405, 509, 534, 609, 611, 664, 700, 786, 881, 919, 944, 1012, 1013, 1021, 1043, 1074, 1111, 1155, 1174, 1187, 1194, 1196, 1241, 1269, 1280, 1305, 1348, 1397, 1398, 1421, 1436, 1480, 1483, 1487, 1500, 1511, 1526, 1798, 1867, 2995, 3000, 3038, 3054, 3068, 3110, 3127, 3144, 3144, 3184, 3631
Zero-point energy: 116.1 kcal/mol
Entropy at 298.15 K (vibrations below 60 cm^-1 counted as 60): 478.9 J/(mol K)
Rotational constants (GHz): 1.034, 0.744, 0.469

COC[C@H]1C(=O)N[C@@H]1OC(C)=O, C7H11NO4:

Harmonic vibrations (cm^-1): 44, 52, 72, 77, 95, 109, 139, 178, 206, 240, 294, 348, 357, 464, 488, 543, 576, 610, 690, 762, 773, 840, 906, 929, 1011, 1018, 1045, 1074, 1076, 1090, 1114, 1172, 1178, 1184, 1203, 1238, 1276, 1279, 1307, 1346, 1394, 1404, 1420, 1423, 1480, 1482, 1488, 1501, 1510, 1524, 1800, 1872, 2985, 3001, 3027, 3060, 3068, 3117, 3137, 3143, 3148, 3184, 3632
Zero-point energy: 116.1 kcal/mol
Entropy at 298.15 K (vibrations below 60 cm^-1 counted as 60): 478.0 J/(mol K)
Rotational constants (GHz): 1.610, 0.521, 0.458